Reaction enthalpies from bond strengths (computed, gas phase, 298.15 K, bond dissociation enthalpies in kJ/mol, ±2 kJ/mol)

C#Cc1coc(N)n1 + Cl → C#CCl + Nc1ncco1; broken C-C in C#Cc1coc(N)n1 606.5, Cl-H in Cl 431.1; formed C-Cl in C#CCl 458.6, C-H in Nc1ncco1 497.2; ΔH 1037.6 - 955.8 = 81.8 kJ/mol

CC(=CN(C)C)C1CC1 + F → FC1CC1 + CC=CN(C)C; broken C-C in CC(=CN(C)C)C1CC1 443.1, F-H in F 570.3; formed C-F in FC1CC1 501.2, C-H in CC=CN(C)C 457.6; ΔH 1013.4 - 958.8 = 54.6 kJ/mol

COCC(O)(O)P(C)C + S → CP(C)C(O)(O)CS + CO; broken C-O in COCC(O)(O)P(C)C 354.4, S-H in S 380.5; formed C-S in CP(C)C(O)(O)CS 318.9, O-H in CO 438.1; ΔH 734.9 - 757.0 = -22.1 kJ/mol

CSCC(C)CCl + ClCl → CSCCl + CC(Cl)CCl; broken C-C in CSCC(C)CCl 332.3, Cl-Cl in ClCl 242.0; formed C-Cl in CSCCl 318.0, C-Cl in CC(Cl)CCl 348.2; ΔH 574.3 - 666.2 = -91.9 kJ/mol

CSN1CCN(N)CC1 + ClCl → NN1CCN(SCCl)CC1 + Cl; broken C-H in CSN1CCN(N)CC1 389.1, Cl-Cl in ClCl 242.0; formed C-Cl in NN1CCN(SCCl)CC1 318.9, H-Cl in Cl 431.1; ΔH 631.1 - 750.0 = -118.9 kJ/mol